A relaxed molecule, calculated positions (Å). Atoms in the order of the SMILES, hydrogens last

## C[S@@](=O)[C@H](O)[C@H](O)CS

C1: at (1.774, -1.426, 2.051)
S2: at (0.270, -0.464, 1.873)
O3: at (0.595, 0.904, 2.390)
C4: at (0.443, -0.181, 0.049)
O5: at (1.415, 0.800, -0.097)
C6: at (-0.908, 0.246, -0.503)
O7: at (-1.766, -0.859, -0.333)
C8: at (-0.783, 0.642, -1.966)
S9: at (-2.393, 1.047, -2.695)
H10: at (1.969, -1.507, 3.117)
H11: at (1.611, -2.414, 1.624)
H12: at (2.587, -0.904, 1.551)
H13: at (0.762, -1.113, -0.422)
H14: at (1.358, 1.337, 0.721)
H15: at (-1.259, 1.112, 0.074)
H16: at (-2.581, -0.657, -0.805)
H17: at (-0.415, -0.208, -2.542)
H18: at (-0.091, 1.469, -2.087)
H19: at (-2.590, 2.176, -2.002)

Bonds of each atom but hydrogen, with their lengths:
C1: S2 1.794, H10 1.087, H11 1.089, H12 1.088
S2: C1 1.794, O3 1.498, C4 1.854
O3: S2 1.498
C4: S2 1.854, O5 1.389, C6 1.521, H13 1.092
O5: C4 1.389, H14 0.980
C6: C4 1.521, O7 1.409, C8 1.521, H15 1.098
O7: C6 1.409, H16 0.963
C8: C6 1.521, S9 1.813, H17 1.091, H18 1.085
S9: C8 1.813, H19 1.339